Electron affinities of radicals, calculated (isolated molecules, 298.15 K, ±0.5 kcal/mol)

radical: anion; electron affinity (kcal/mol)
- COC(=O)[CH]C(C)(C)CN: COC(=O)[CH-]C(C)(C)CN; 42.0
- COC(=O)CC(C)(C)C[NH]: COC(=O)CC(C)(C)C[NH-]; 24.8